# Reaction enthalpies from bond strengths, calculated (isolated molecules, 298.15 K, bond dissociation enthalpies in kJ/mol, ±1.9 kJ/mol)

CC(=O)ONCCl + O -> CO + O=CONCCl
Broken: C-C in CC(=O)ONCCl 400.9, O-H in O 496.4
Formed: C-O in CO 384.1, C-H in O=CONCCl 417.4
ΔH = 897.3 - 801.5 = 95.8 kJ/mol